**Geometry of C=C[C@H](CCO)OC/C=C\[S@@](C)=O, C9H16O3S, calculated (isolated molecules, Å, at the energy minimum)**

29
C9H16O3S
H -1.3102 -0.4203 -1.7003
O -1.1811 1.3275 -0.5794
H -1.9072 -2.1196 0.5004
H 0.8023 1.7038 -2.4454
C 1.4223 -0.2355 -2.1504
H -1.5697 1.1122 -2.5534
H 0.9744 2.1921 0.5703
C 0.8124 1.7792 1.5635
H -0.3888 -0.3150 0.4083
C 2.4967 -1.9508 -0.4728
C -0.9742 0.6093 -1.7918
H -0.7709 0.8367 2.6664
C -1.1125 0.4859 0.5794
C -2.4579 -0.1183 0.8343
H 2.2105 -1.2190 0.2810
H 2.5112 -2.9592 -0.0663
H -3.2566 0.5804 1.0629
S 1.2556 -1.9609 -1.7761
H -3.6852 -1.8275 0.9405
H 1.6212 0.3136 2.5564
H 3.4663 -1.7104 -0.9055
C -0.6393 1.3684 1.7200
C -2.6974 -1.4272 0.7600
C 0.4776 0.7064 -2.1665
H -1.2701 2.2601 1.7576
H 2.4394 0.0042 -2.4432
O -0.0466 -2.2281 -1.1173
H 1.0753 2.5435 2.2986
O 1.7027 0.6686 1.6688

Rotational constants (GHz): 0.812, 0.532, 0.462